## Computed enthalpies of isomers (gas phase, 298.15 K)

### C14H18N2 (±0.3 kcal/mol)

| isomer | relative enthalpy (kcal/mol) |
| --- | --- |
| CC(C)/C=C/N(C)Cc1ccc(C#N)cc1 | 0.0 |
| CC(C)/C=C\N(C)Cc1ccc(C#N)cc1 | 3.5 |

### C14H21NO3S (±0.8 kcal/mol)

| isomer | relative enthalpy (kcal/mol) |
| --- | --- |
| CC(=O)N(CO)c1cc([C@H](C)CCO)cc(S)c1C | 0.0 |
| O=S(=O)(Nc1ccccc1)[C@H]1CCCCC[C@H]1CO | 12.2 |
| CO[C@H]1CCCC[C@@H]1CNS(=O)(=O)c1ccccc1 | 18.1 |
| O=S(=O)(C1CCCCC1)[C@H]1CCCNc2cocc21 | 29.2 |
| C=C[C@H]1CCC[C@@H](C=C)[C@H]1OC(=O)[C@]1(O)CCNS1 | 34.0 |
| CO[C@H]1CCS[C@H](OCOc2cccc(CN)c2)C1 | 34.2 |
| O=C(O[C@H]1CC[C@]2(/C=N\O)CC[C@H]12)[C@@H]1CCCCS1 | 49.4 |
| C#C[C@]1(C(C)=O)CCC[C@](CO)(/C(=N/O)SC)CC1 | 90.4 |